Conformers (calculated, gas phase, atoms numbered as in the SMILES, hydrogens last, from a machine-learned potential, ±0.4 kJ/mol):

COC[C@@H](c1ccccc1)C1CC1

| conformer | shape | ΔE (kJ/mol) |
| --- | --- | --- |
| 1 | C1-O2-C3-C4 178°; O2-C3-C4-C5 -72°; C3-C4-C5-C6 62°; C3-C4-C11-C12 153° | 0.00 |
| 2 | C1-O2-C3-C4 177°; O2-C3-C4-C5 169°; C3-C4-C5-C6 -140°; C3-C4-C11-C12 -86° | 0.56 |
| 3 | C1-O2-C3-C4 179°; O2-C3-C4-C5 173°; C3-C4-C5-C6 67°; C3-C4-C11-C12 88° | 0.81 |
| 4 | C1-O2-C3-C4 64°; O2-C3-C4-C5 49°; C3-C4-C5-C6 -134°; C3-C4-C11-C12 153° | 4.12 |
| 5 | C1-O2-C3-C4 -82°; O2-C3-C4-C5 171°; C3-C4-C5-C6 40°; C3-C4-C11-C12 -89° | 5.96 |

COC[C@@H](c1ccccc1)[C@@H]1CO1

| conformer | shape | ΔE (kJ/mol) |
| --- | --- | --- |
| 1 | C1-O2-C3-C4 179°; O2-C3-C4-C5 161°; C3-C4-C5-C6 -107°; C3-C4-C11-C12 24° | 0.00 |
| 2 | C1-O2-C3-C4 180°; O2-C3-C4-C5 -68°; C3-C4-C5-C6 65°; C3-C4-C11-C12 140° | 0.03 |
| 3 | C1-O2-C3-C4 -177°; O2-C3-C4-C5 64°; C3-C4-C5-C6 61°; C3-C4-C11-C12 142° | 2.23 |
| 4 | C1-O2-C3-C4 -178°; O2-C3-C4-C5 168°; C3-C4-C5-C6 28°; C3-C4-C11-C12 -106° | 3.77 |